Calculated conformers (gas phase, atoms numbered as in the SMILES, hydrogens last, ±0.004 eV)

**CN(C)c1nsnc1C[C@@H](CO)[C@@H](O)[C@]12CCCC[C@@H]1CC2**

conformer: shape | relative energy (eV)
1: C1-N2-C4-N5 -121°; N7-C8-C9-C10 -87°; C8-C9-C10-C11 -76°; C9-C10-C11-O12 -57°; C10-C11-O12-H34 176°; C13 on C15 axial; C22 on C15 equatorial; C21 on C20 equatorial; hydrogen bond O14-H···N7 2.13 Å | 0.000
2: C1-N2-C4-N5 0°; N7-C8-C9-C10 -106°; C8-C9-C10-C11 55°; C9-C10-C11-O12 52°; C10-C11-O12-H34 -79°; C13 on C15 axial; C22 on C15 equatorial; C21 on C20 equatorial | 0.041
3: C1-N2-C4-N5 111°; N7-C8-C9-C10 73°; C8-C9-C10-C11 81°; C9-C10-C11-O12 -56°; C10-C11-O12-H34 77°; C13 on C15 axial; C22 on C15 equatorial; C21 on C20 equatorial | 0.071
4: C1-N2-C4-N5 124°; N7-C8-C9-C10 130°; C8-C9-C10-C11 152°; C9-C10-C11-O12 168°; C10-C11-O12-H34 64°; C13 on C15 axial; C22 on C15 equatorial; C21 on C20 equatorial; hydrogen bond O14-H···O12 2.28 Å | 0.141
5: C1-N2-C4-N5 -120°; N7-C8-C9-C10 -97°; C8-C9-C10-C11 55°; C9-C10-C11-O12 50°; C10-C11-O12-H34 -79°; hydrogen bond O12-H···N7 2.27 Å | 0.177

**COC(F)(F)[C@@H]1N[C@@H](S(N)(=O)=O)CC[C@@H]1O**

1: C1-O2-C3-F4 -54°; O2-C3-C6-N7 74°; N7-C8-S9-N10 67°; C8-S9-N10-H23 -104°; C14-C15-O16-H30 -63°; C3 on C6 axial; S9 on C8 equatorial; O16 on C15 equatorial | 0.000
2: C1-O2-C3-F4 -52°; O2-C3-C6-N7 61°; N7-C8-S9-N10 -174°; C8-S9-N10-H23 119°; C14-C15-O16-H30 -169°; C3 on C6 equatorial; S9 on C8 axial; O16 on C15 axial; hydrogen bond O16-H···O2 2.07 Å | 0.011
3: C1-O2-C3-F4 -60°; O2-C3-C6-N7 -43°; N7-C8-S9-N10 67°; C8-S9-N10-H23 -104°; C14-C15-O16-H30 -173°; C3 on C6 axial; S9 on C8 equatorial; O16 on C15 equatorial | 0.037
4: C1-O2-C3-F4 53°; O2-C3-C6-N7 72°; N7-C8-S9-N10 67°; C8-S9-N10-H23 -103°; C14-C15-O16-H30 55°; C3 on C6 axial; S9 on C8 equatorial; O16 on C15 equatorial | 0.058
5: C1-O2-C3-F4 54°; O2-C3-C6-N7 73°; N7-C8-S9-N10 -168°; C8-S9-N10-H23 -123°; C14-C15-O16-H30 -177°; C3 on C6 axial; S9 on C8 equatorial; O16 on C15 equatorial | 0.071

**COC(F)(F)[C@@H]1N[C@@H](S(N)(=O)=O)CC[C@H]1O**

1: C1-O2-C3-F4 59°; O2-C3-C6-N7 179°; N7-C8-S9-N10 -55°; C8-S9-N10-H23 -110°; C14-C15-O16-H30 175°; hydrogen bond O16-H···O2 2.23 Å | 0.000
2: C1-O2-C3-F4 59°; O2-C3-C6-N7 67°; N7-C8-S9-N10 -61°; C8-S9-N10-H23 54°; C14-C15-O16-H30 -166°; C3 on C6 axial; S9 on C8 equatorial; O16 on C15 axial | 0.007
3: C1-O2-C3-F4 -55°; O2-C3-C6-N7 67°; N7-C8-S9-N10 67°; C8-S9-N10-H23 133°; C14-C15-O16-H30 -57°; C3 on C6 axial; S9 on C8 equatorial; O16 on C15 axial | 0.018
4: C1-O2-C3-F4 58°; O2-C3-C6-N7 179°; N7-C8-S9-N10 -172°; C8-S9-N10-H23 117°; C14-C15-O16-H30 175°; hydrogen bond O16-H···O2 2.23 Å | 0.022
5: C1-O2-C3-F4 -62°; O2-C3-C6-N7 -61°; N7-C8-S9-N10 -55°; C8-S9-N10-H23 125°; C14-C15-O16-H30 179° | 0.027

**COC(F)(F)[C@@H]1N[C@H](S(N)(=O)=O)CC[C@@H]1O**

1: C1-O2-C3-F4 56°; O2-C3-C6-N7 -56°; N7-C8-S9-N10 -61°; C8-S9-N10-H23 54°; C14-C15-O16-H30 -166°; C3 on C6 equatorial; S9 on C8 equatorial; O16 on C15 axial | 0.000
2: C1-O2-C3-F4 55°; O2-C3-C6-N7 -62°; N7-C8-S9-N10 -67°; C8-S9-N10-H23 -123°; C14-C15-O16-H30 -89°; C3 on C6 equatorial; S9 on C8 equatorial; O16 on C15 axial | 0.029
3: C1-O2-C3-F4 -52°; O2-C3-C6-N7 178°; N7-C8-S9-N10 168°; C8-S9-N10-H23 -111°; C14-C15-O16-H30 -87°; C3 on C6 equatorial; S9 on C8 equatorial; O16 on C15 axial | 0.087
4: C1-O2-C3-F4 -62°; O2-C3-C6-N7 -62°; N7-C8-S9-N10 168°; C8-S9-N10-H23 -112°; C14-C15-O16-H30 -88°; C3 on C6 equatorial; S9 on C8 equatorial; O16 on C15 axial | 0.089
5: C1-O2-C3-F4 -59°; O2-C3-C6-N7 54°; N7-C8-S9-N10 168°; C8-S9-N10-H23 -111°; C14-C15-O16-H30 -95°; C3 on C6 equatorial; S9 on C8 equatorial; O16 on C15 axial | 0.110

**COC(F)(F)[C@@H]1N[C@H](S(N)(=O)=O)CC[C@H]1O**

1: C1-O2-C3-F4 56°; O2-C3-C6-N7 177°; N7-C8-S9-N10 66°; C8-S9-N10-H23 137°; C14-C15-O16-H30 171°; C3 on C6 equatorial; S9 on C8 equatorial; O16 on C15 equatorial; hydrogen bond O16-H···O2 1.97 Å | 0.000
2: C1-O2-C3-F4 -54°; O2-C3-C6-N7 67°; N7-C8-S9-N10 -61°; C8-S9-N10-H23 55°; C14-C15-O16-H30 176°; C3 on C6 equatorial; S9 on C8 equatorial; O16 on C15 equatorial | 0.004
3: C1-O2-C3-F4 55°; O2-C3-C6-N7 176°; N7-C8-S9-N10 -49°; C8-S9-N10-H23 -122°; C14-C15-O16-H30 171°; C3 on C6 equatorial; S9 on C8 equatorial; O16 on C15 equatorial; hydrogen bond O16-H···O2 1.98 Å | 0.079
4: C1-O2-C3-F4 -53°; O2-C3-C6-N7 69°; N7-C8-S9-N10 167°; C8-S9-N10-H23 123°; C14-C15-O16-H30 178°; C3 on C6 equatorial; S9 on C8 equatorial; O16 on C15 equatorial | 0.079
5: C1-O2-C3-F4 -53°; O2-C3-C6-N7 57°; N7-C8-S9-N10 62°; C8-S9-N10-H23 75°; C14-C15-O16-H30 -176° | 0.179

**C#CCCC(=O)/N=C/C(F)(F)F**

1: C2-C3-C4-C5 -57°; C3-C4-C5-O6 140°; C4-C5-N7-C8 122°; N7-C8-C9-F10 -123° | 0.000
2: C2-C3-C4-C5 -69°; C3-C4-C5-O6 -26°; C4-C5-N7-C8 -126°; N7-C8-C9-F10 -119° | 0.017
3: C2-C3-C4-C5 180°; C3-C4-C5-O6 0°; C4-C5-N7-C8 -180°; N7-C8-C9-F10 121° | 0.073
4: C2-C3-C4-C5 -60°; C3-C4-C5-O6 117°; C4-C5-N7-C8 -135°; N7-C8-C9-F10 3° | 0.077